## Calculated bonds broken and formed (isolated molecules, 298.15 K, bond dissociation enthalpies in kJ/mol, ±1.9 kJ/mol)

NCC(O)Cl + O (water) -> OC(O)Cl + CN (methylamine)
Broken: C-C in NCC(O)Cl 354, O-H in O (water) 496
Formed: C-O in OC(O)Cl 415, C-H in CN (methylamine) 388
ΔH = 850 - 803 = 47 kJ/mol

C#CCCCOC(C)=O + [H][H] (hydrogen) -> CC(=O)O (acetic acid) + C#CCCC
Broken: O-C in C#CCCCOC(C)=O 375, H-H in [H][H] (hydrogen) 435
Formed: O-H in CC(=O)O (acetic acid) 457, C-H in C#CCCC 425
ΔH = 810 - 882 = -72 kJ/mol